Calculated reaction thermochemistry (isolated molecules, 298.15 K, from a machine-learned potential, ±0.6 kcal/mol)

| reaction | type | ΔH (kcal/mol) | Gibbs energy of reaction (kcal/mol) |
| --- | --- | --- | --- |
| CSc1cocc1O + ClCl (chlorine) = Oc1cocc1SCCl + Cl (hydrogen chloride) | chlorination of a saturated carbon | -29.8 | -28.8 |
| CSc1cocc1O + ClCl (chlorine) = CSc1coc(Cl)c1O + Cl (hydrogen chloride) | chlorination of the aromatic ring | -27.5 | -27.0 |
| CSc1cocc1O + OO (hydrogen peroxide) = CS(=O)c1cocc1O + O (water) | oxidation of the sulfur atom with hydrogen peroxide | -54.3 | -52.0 |
| CSc1cocc1O + O[N+](=O)[O-] (nitric acid) = CSc1c(O)coc1[N+](=O)[O-] + O (water) | nitration of the aromatic ring with nitric acid | -27.0 | -25.1 |
| CSc1cocc1O + O[N+](=O)[O-] (nitric acid) = CSc1coc([N+](=O)[O-])c1O + O (water) | nitration of the aromatic ring with nitric acid | -32.4 | -30.4 |
| CSc1cocc1O + ClCl (chlorine) = CSc1c(O)coc1Cl + Cl (hydrogen chloride) | chlorination of the aromatic ring | -29.5 | -28.9 |
| CSc1cocc1S + O[N+](=O)[O-] (nitric acid) = CSc1c(S)coc1[N+](=O)[O-] + O (water) | nitration of the aromatic ring with nitric acid | -22.6 | -20.9 |
| CSc1cocc1S + OO (hydrogen peroxide) = CS(=O)c1cocc1S + O (water) | oxidation of the sulfur atom with hydrogen peroxide | -48.6 | -47.0 |
| CSc1cocc1S + ClCl (chlorine) = CSc1coc(Cl)c1S + Cl (hydrogen chloride) | chlorination of the aromatic ring | -25.8 | -25.5 |
| CSc1cocc1S + ClCl (chlorine) = Sc1cocc1SCCl + Cl (hydrogen chloride) | chlorination of a saturated carbon | -27.1 | -26.5 |
| CSc1cocc1S + O[N+](=O)[O-] (nitric acid) = CSc1coc([N+](=O)[O-])c1S + O (water) | nitration of the aromatic ring with nitric acid | -26.1 | -24.3 |
| CSc1cocc1S + ClCl (chlorine) = CSc1c(S)coc1Cl + Cl (hydrogen chloride) | chlorination of the aromatic ring | -26.4 | -26.1 |
| CSc1cocc1SC + O[N+](=O)[O-] (nitric acid) = CSc1coc([N+](=O)[O-])c1SC + O (water) | nitration of the aromatic ring with nitric acid | -22.3 | -21.2 |
| CSc1cocc1SC + ClCl (chlorine) = CSc1cocc1SCCl + Cl (hydrogen chloride) | chlorination of a saturated carbon | -27.4 | -26.9 |
| CSc1cocc1SC + ClCl (chlorine) = CSc1coc(Cl)c1SC + Cl (hydrogen chloride) | chlorination of the aromatic ring | -26.4 | -26.5 |
| CSc1cocc1SC + OO (hydrogen peroxide) = CSc1cocc1S(C)=O + O (water) | oxidation of the sulfur atom with hydrogen peroxide | -49.6 | -48.0 |